# Tautomers, calculated (isolated molecules, 298.15 K, ±1.5 kJ/mol)

{"tautomer_a": "CC(O)=NBCCF", "tautomer_b": "CC(=O)NBCCF", "delta_h_a_to_b_kj_per_mol": -65, "delta_g_a_to_b_kj_per_mol": -61}
{"tautomer_a": "C=C(O)NBCCF", "tautomer_b": "CC(=O)NBCCF", "delta_h_a_to_b_kj_per_mol": -83, "delta_g_a_to_b_kj_per_mol": -85}
{"tautomer_a": "C=C(O)OCBN(C)C", "tautomer_b": "CC(=O)OCBN(C)C", "delta_h_a_to_b_kj_per_mol": -109, "delta_g_a_to_b_kj_per_mol": -111}
{"tautomer_a": "CC(C)(C)BC=C(O)O", "tautomer_b": "CC(C)(C)BCC(=O)O", "delta_h_a_to_b_kj_per_mol": -50, "delta_g_a_to_b_kj_per_mol": -54}
{"tautomer_a": "CC(C)BC=C(N)O", "tautomer_b": "CC(C)BCC(N)=O", "delta_h_a_to_b_kj_per_mol": -30, "delta_g_a_to_b_kj_per_mol": -33}
{"tautomer_a": "CC(C)BCC(=N)O", "tautomer_b": "CC(C)BCC(N)=O", "delta_h_a_to_b_kj_per_mol": -52, "delta_g_a_to_b_kj_per_mol": -53}
{"tautomer_a": "CCCBN=C(C)O", "tautomer_b": "CCCBNC(C)=O", "delta_h_a_to_b_kj_per_mol": -65, "delta_g_a_to_b_kj_per_mol": -60}
{"tautomer_a": "C=C(O)NBCCC", "tautomer_b": "CCCBNC(C)=O", "delta_h_a_to_b_kj_per_mol": -82, "delta_g_a_to_b_kj_per_mol": -83}
{"tautomer_a": "CN(C)BC=[N+]([O-])O", "tautomer_b": "CN(C)BC[N+](=O)[O-]", "delta_h_a_to_b_kj_per_mol": -39, "delta_g_a_to_b_kj_per_mol": -40}